## Conformers, calculated (gas phase, atoms numbered as in the SMILES, hydrogens last, machine-learned potential, ±0.1 kcal/mol)

### N#CC1=CCC[C@H]1c1ccc(F)cc1

| conformer | shape | energy above the lowest (kcal/mol) |
| --- | --- | --- |
| 1 | C6-C7-C8-C9 -111° | 0.00 |
| 2 | C6-C7-C8-C9 47° | 0.52 |

### CC(=O)[C@@]1(N)C[C@H]([C@H](N[P@](C)[C@@H](F)CO)C(=O)CN)C1

| conformer | shape | energy above the lowest (kcal/mol) |
| --- | --- | --- |
| 1 | C1-C2-C4-N5 171°; C2-C4-N5-H24 24°; C6-C7-C8-N9 -51°; C7-C8-N9-P10 -101°; C8-N9-P10-C11 -137°; hydrogen bond N9-H···O15 2.15 Å; hydrogen bond O15-H···N5 1.84 Å | 0.00 |
| 2 | C1-C2-C4-N5 35°; C2-C4-N5-H24 70°; C6-C7-C8-N9 -49°; C7-C8-N9-P10 107°; C8-N9-P10-C11 -155°; hydrogen bond N9-H···O17 2.12 Å | 3.05 |
| 3 | C1-C2-C4-N5 -37°; C2-C4-N5-H24 173°; C6-C7-C8-N9 -176°; C7-C8-N9-P10 145°; C8-N9-P10-C11 43° | 4.87 |
| 4 | C1-C2-C4-N5 46°; C2-C4-N5-H24 -63°; C6-C7-C8-N9 -167°; C7-C8-N9-P10 146°; C8-N9-P10-C11 32° | 5.47 |
| 5 | C1-C2-C4-N5 -40°; C2-C4-N5-H24 172°; C6-C7-C8-N9 -171°; C7-C8-N9-P10 -26°; C8-N9-P10-C11 -141° | 8.17 |

### CC(=O)[C@@]1(N)C[C@H]([C@H](N[P@@](C)[C@H](F)CO)C(=O)CN)C1

| conformer | shape | energy above the lowest (kcal/mol) |
| --- | --- | --- |
| 1 | C1-C2-C4-N5 35°; C2-C4-N5-H24 71°; C6-C7-C8-N9 57°; C7-C8-N9-P10 71°; C8-N9-P10-C11 161° | 0.00 |
| 2 | C1-C2-C4-N5 37°; C2-C4-N5-H24 69°; C6-C7-C8-N9 -56°; C7-C8-N9-P10 140°; C8-N9-P10-C11 100° | 0.42 |
| 3 | C1-C2-C4-N5 -42°; C2-C4-N5-H24 -61°; C6-C7-C8-N9 -51°; C7-C8-N9-P10 99°; C8-N9-P10-C11 112° | 1.52 |
| 4 | C1-C2-C4-N5 -41°; C2-C4-N5-H24 174°; C6-C7-C8-N9 174°; C7-C8-N9-P10 70°; C8-N9-P10-C11 156° | 4.21 |
| 5 | C1-C2-C4-N5 -37°; C2-C4-N5-H24 -71°; C6-C7-C8-N9 78°; C7-C8-N9-P10 83°; C8-N9-P10-C11 111°; hydrogen bond N9-H···O17 2.10 Å | 4.73 |